Computed isomers (isolated molecules, 298.15 K, machine-learned potential, ±0.009 eV):

**C8H15NO**

isomer: enthalpy above the lowest of these (eV)
- CC(=O)C[C@@H]1CC[C@H](N)C1: 0.000
- CC(=O)C[C@@H]1CC[C@@H](N)C1: 0.042

**C5H10N2O3**

- N[C@@H]1CCC[C@H]([N+](=O)[O-])O1: 0.114
- N[C@@H]1CCC[C@@H]([N+](=O)[O-])O1: 0.000

**C8H10N2O**

- OC/C=N\Cc1ccncc1: 0.300
- OC/C=N/Cc1ccncc1: 0.000